# Geometry (computed, isolated molecules, Å, at the energy minimum)

16
C7H6BrNO
C 1.901 0.655 0.959
C -0.501 -0.991 -1.409
H 2.081 -0.597 -0.801
H -2.425 -1.496 -0.640
O 0.264 -1.537 -2.176
C -0.351 1.120 1.564
H -2.232 -1.690 -2.408
H -1.079 1.590 2.212
Br 3.752 0.827 1.247
C 1.007 1.279 1.817
H 1.351 1.867 2.654
C 0.046 -0.184 -0.261
C -1.992 -1.076 -1.546
H -2.413 -0.078 -1.655
C 1.428 -0.093 -0.105
N -0.837 0.405 0.549
SMILES: CC(=O)c1cc(Br)ccn1

29
C10H13NO4S
H -0.352 3.838 0.096
H 1.433 2.629 1.336
O -1.004 -0.183 2.155
S 2.511 0.002 1.007
O -1.923 -0.708 -2.370
C -0.056 2.845 -0.209
H -1.607 -1.963 -0.158
C -1.006 0.274 -2.847
C 1.319 0.904 0.068
H 0.986 -2.173 0.707
H -1.452 2.763 -1.838
C -0.735 -1.240 1.629
N 1.652 -0.813 2.141
C 0.720 0.299 -1.028
H 1.258 -0.166 2.816
O 3.073 -0.983 0.141
H -2.590 -0.254 -1.849
H 1.053 -0.678 -1.352
C -0.296 0.963 -1.716
C 0.683 -1.789 1.681
H -0.298 -0.270 -3.468
C -0.673 2.237 -1.299
H -1.603 -3.144 1.148
C -1.747 -2.088 0.919
O 3.310 0.936 1.724
H 0.676 -2.646 2.359
H -2.751 -1.777 1.191
C 0.941 2.177 0.488
H -1.518 1.008 -3.473
SMILES: CC(=O)CNS(=O)(=O)c1cccc(CO)c1

15
C4H7BrFNO
H 1.118 -1.804 -0.742
C 0.670 1.853 0.429
C 0.994 -0.940 -0.102
H 1.825 -0.259 -0.197
H 1.134 1.526 1.361
H -1.127 -1.923 -1.325
H 0.286 2.863 0.533
F 1.636 1.848 -0.565
H -2.231 -0.599 -0.886
Br 1.149 -1.679 1.744
C -1.390 -1.198 -0.559
C -0.512 0.961 0.087
N -0.251 -0.320 -0.338
O -1.641 1.392 0.202
H -1.660 -1.721 0.359
SMILES: CN(CBr)C(=O)CF

25
C6H15FOSSi
H 2.177 -0.009 -0.200
H -1.655 1.568 -2.742
C -0.002 2.432 -0.073
H -1.454 -1.056 -1.227
H -1.022 2.811 0.014
F -1.634 -2.386 0.929
C -0.664 -1.423 0.671
H 0.400 2.274 0.926
C -1.150 -0.453 -0.365
H 0.593 3.202 -0.568
C -0.623 1.215 -2.781
H -0.599 0.324 -3.411
H 1.767 -0.789 -1.739
Si 0.039 0.859 -1.067
S -0.314 -0.605 2.269
H 0.255 -1.938 0.381
H 0.989 -2.552 2.639
H -2.055 0.037 0.005
H 2.414 0.848 -1.729
C 1.761 0.157 -1.194
H -0.030 1.987 -3.272
O 0.944 0.154 2.043
C 0.143 -2.097 3.150
H -0.709 -2.771 3.190
H 0.432 -1.786 4.151
SMILES: C[S@@](=O)[C@@H](F)C[Si](C)(C)C